Binding of pairs of molecules (calculated, gas phase, best geometry found, against the relaxed molecules far apart, ±0.4 kJ/mol)

pair: energy gained on contact (kJ/mol) | closest contact
C[NH3+] with NC(N)=O: 126.4 | H···O 1.57 Å

16
C[NH3+] and NC(N)=O, energy gained on contact 126.4 kJ/mol
C -0.4289 -1.0250 2.4494
N -0.8095 0.2981 1.8788
H -0.9165 -1.7962 1.8651
H -0.7400 -1.0772 3.4863
H 0.6463 -1.1289 2.3671
H -0.4995 0.3417 0.8706
H -0.3669 1.0579 2.3879
H -1.8141 0.4414 1.9249
N 1.6040 -0.2516 -2.2230
C 0.4976 0.2836 -1.6809
N -0.2327 1.1083 -2.4558
O 0.1809 0.0316 -0.5057
H 2.1424 -0.8837 -1.6630
H 1.8634 -0.1084 -3.1797
H -0.0232 1.2597 -3.4238
H -1.1032 1.4486 -2.0982